Computed enthalpies of isomers (gas phase, 298.15 K, ±0.012 eV)

**C4H7NO2**

isomer: enthalpy above the lowest of these (eV)
- C=CCNC(=O)O: 0.000
- C=CN(C)C(=O)O: 0.044
- O=C(O)NC1CC1: 0.273
- O=C[C@@H]1CNCO1: 1.251
- C1N[C@@H]2CO[C@@H]2O1: 1.653
- O=C[C@@H]1C[N@@]1CO: 1.962

**C11H12**

- C#C[C@@H]1CCC=C[C@H]1C#CC: 0.000
- C#C[C@@H]1CCC=C[C@@H]1C#CC: 0.021

**C8H13ClO2**

- C[C@@H]1[C@@H](OCC=O)CC[C@@H]1Cl: 0.000
- C[C@H]1[C@@H](OCC=O)CC[C@@H]1Cl: 0.021
- C[C@@H]1[C@@H](Cl)CC[C@H]1OCC=O: 0.022
- C[C@@H]1[C@H](Cl)CC[C@@H]1OCC=O: 0.096

**C5H9BO3**

- C/C=C/[C@@H](C=O)B(O)O: 0.000
- OB(O)/C=C(\O)C1CC1: 0.260
- C=CCO/C=C\B(O)O: 0.708
- COCC=C=CB(O)O: 1.353